Isomers (computed, isolated molecules, 298.15 K):

C10H19N3OSi (±0.03 eV)

| isomer | enthalpy above the lowest of these (eV) |
| --- | --- |
| C[Si](C)(C)c1n[nH]c(CC2(O)CCC2)n1 | 0.108 |
| CCO/C=C\C[Si](C)(C)n1cnnc1C | 0.000 |

C8H16N2O (±0.009 eV)

| isomer | enthalpy above the lowest of these (eV) |
| --- | --- |
| NN[C@@H]1CC[C@@H]2CCO[C@H]2C1 | 0.104 |
| NN[C@@H]1CC[C@H]2CCO[C@@H]2C1 | 0.090 |
| NN[C@@H]1CC[C@@H]2CCO[C@@H]2C1 | 0.091 |
| NN[C@@H]1CC[C@H]2CCO[C@H]2C1 | 0.000 |

C11H14O2 (±0.01 eV)

| isomer | enthalpy above the lowest of these (eV) |
| --- | --- |
| OC[C@@H]1CC[C@H]1Oc1ccccc1 | 0.020 |
| OC[C@@H]1CC[C@@H]1Oc1ccccc1 | 0.000 |

C8H13FN2O2S (±0.03 eV)

| isomer | enthalpy above the lowest of these (eV) |
| --- | --- |
| N#C[C@@H]1C[C@@H](F)C[C@H](CS(N)(=O)=O)C1 | 0.000 |
| O=C(CNO)[C@@H]1C[C@@H]2S[C@H](F)C[C@@H]2N1 | 1.975 |